Computed bond lengths and angles (isolated molecules, atoms numbered as in the SMILES, hydrogens last)

**OCc1ccccc1CO**

| bond | length (Å) |
| --- | --- |
| O1-C2 | 1.433 |
| C2-C3 | 1.503 |
| C3:C4 | 1.393 |
| C4:C5 | 1.391 |
| C5:C6 | 1.388 |
| C6:C7 | 1.392 |
| C7:C8 | 1.392 |
| C8-C9 | 1.508 |
| C9-O10 | 1.416 |
| C8:C3 | 1.406 |

| angle | value (degrees) |
| --- | --- |
| O1-C2-C3 | 112.5 |
| C2-C3-C4 | 119.2 |
| C2-C3-C8 | 121.2 |
| C4-C3-C8 | 119.5 |
| C3-C4-C5 | 121.1 |
| C4-C5-C6 | 119.5 |
| C5-C6-C7 | 119.8 |
| C6-C7-C8 | 121.3 |
| C7-C8-C9 | 119.8 |
| C7-C8-C3 | 118.8 |
| C9-C8-C3 | 121.4 |
| C8-C9-O10 | 113.3 |

**OCc1ccccc1Cl**

| bond | length (Å) |
| --- | --- |
| O1-C2 | 1.416 |
| C2-C3 | 1.501 |
| C3:C4 | 1.392 |
| C4:C5 | 1.390 |
| C5:C6 | 1.389 |
| C6:C7 | 1.390 |
| C7:C8 | 1.387 |
| C8-Cl9 | 1.737 |
| C8:C3 | 1.393 |

| angle | value (degrees) |
| --- | --- |
| O1-C2-C3 | 109.1 |
| C2-C3-C4 | 121.7 |
| C2-C3-C8 | 120.4 |
| C4-C3-C8 | 117.8 |
| C3-C4-C5 | 120.8 |
| C4-C5-C6 | 120.3 |
| C5-C6-C7 | 119.9 |
| C6-C7-C8 | 119.1 |
| C7-C8-Cl9 | 118.7 |
| C7-C8-C3 | 122.1 |
| Cl9-C8-C3 | 119.2 |